**Bond lengths and angles of O=C[C@H]1C[C@H]1[C@@H]1CO1, calculated (isolated molecules, atoms numbered as in the SMILES, hydrogens last)**

bond,length (Å)
O1=C2,1.211
C2-C3,1.478
C3-C4,1.507
C4-C5,1.488
C5-C6,1.482
C6-C7,1.461
C7-O8,1.430
C5-C3,1.531
O8-C6,1.433
C2-H9,1.102
C3-H10,1.080
C4-H11,1.078
C4-H12,1.081
C5-H13,1.081
C6-H14,1.083
C7-H15,1.082
C7-H16,1.083

angle,value (degrees)
O1-C2-C3,124.2
C2-C3-C4,118.7
C2-C3-C5,118.8
C4-C3-C5,58.7
C3-C4-C5,61.5
C4-C5-C6,120.4
C4-C5-C3,59.9
C6-C5-C3,120.4
C5-C6-C7,120.3
C5-C6-O8,115.3
C7-C6-O8,59.2
C6-C7-O8,59.4
C7-O8-C6,61.4